**Computed bond dissociation enthalpy by substituent (gas phase, 298.15 K, ±0.02 eV)**

| substituent | molecule | product | bond dissociation enthalpy (eV) |
| --- | --- | --- | --- |
| isopropyl | CC(C)c1ncccn1 | CC(C)c1nc[c]cn1 + [H] | 4.965 |
| ethyl | CCc1ncccn1 | CCc1nc[c]cn1 + [H] | 4.966 |
| benzyl | c1ccc(Cc2ncccn2)cc1 | [c]1cnc(Cc2ccccc2)nc1 + [H] | 4.968 |
| methoxycarbonyl | COC(=O)c1ncccn1 | COC(=O)c1nc[c]cn1 + [H] | 4.970 |
| formyl | O=Cc1ncccn1 | O=Cc1nc[c]cn1 + [H] | 4.973 |
| methylthio | CSc1ncccn1 | CSc1nc[c]cn1 + [H] | 4.993 |
| mercapto | Sc1ncccn1 | Sc1nc[c]cn1 + [H] | 4.997 |
| acetamido | CC(=O)Nc1ncccn1 | CC(=O)Nc1nc[c]cn1 + [H] | 5.028 |

| substituent | molecule | product | bond dissociation enthalpy (eV) |
| --- | --- | --- | --- |
| acetyl | CC(=O)CSCC(N)=O | CC(=O)[CH]SCC(N)=O + [H] | 3.593 |
| ethynyl | C#CCSCC(N)=O | C#C[CH]SCC(N)=O + [H] | 3.603 |
| methoxycarbonyl | COC(=O)CSCC(N)=O | COC(=O)[CH]SCC(N)=O + [H] | 3.746 |
| hydroxy | NC(=O)CSCO | NC(=O)CS[CH]O + [H] | 3.900 |
| nitro | NC(=O)CSC[N+](=O)[O-] | NC(=O)CS[CH][N+](=O)[O-] + [H] | 3.910 |
| chloro | NC(=O)CSCCl | NC(=O)CS[CH]Cl + [H] | 4.025 |
| methoxy | COCSCC(N)=O | CO[CH]SCC(N)=O + [H] | 4.056 |
| trifluoromethyl | NC(=O)CSCC(F)(F)F | NC(=O)CS[CH]C(F)(F)F + [H] | 4.109 |